One bond to hydrogen stretched or pressed: calculated positions (Å) and forces (eV/Å, ±0.009); atoms in the order of the SMILES, hydrogens last

| molecule | bond | relaxed length (Å) | length (Å) | force on H, away from its neighbour (eV/Å) | energy above the relaxed shape (eV) |
| --- | --- | --- | --- | --- | --- |
| COCSSCC=O | C1–H10 | 1.090 | 1.308 | -3.934 | 0.524 |
| BrC[C@@H]1CO1 | C2–H7 | 1.085 | 1.302 | -4.048 | 0.538 |
| C=C(CO/C=C/[SiH3])c1ccc([N+](=O)[O-])cc1 | C10–H27 | 1.079 | 0.950 | 6.810 | 0.388 |
| C=C([SiH3])/C=C\CCl | C6–H16 | 1.084 | 1.301 | -4.053 | 0.539 |
| C#C[C@@H]1O[C@@H]1C | C6–H11 | 1.090 | 1.307 | -3.963 | 0.530 |
| CSCOCOCc1ccc(Cl)cc1 | C3–H18 | 1.087 | 1.413 | -4.414 | 0.983 |
| C=C[C@@H](O/C=C/C#N)C(N)=O | C1–H13 | 1.080 | 1.404 | -4.834 | 1.058 |
| C[Si](C)(C)[C@@H]1CC[C@@H](c2cccs2)C1 | C6–H26 | 1.087 | 1.001 | 3.757 | 0.151 |

## COCSSCC=O

C1: at (-0.070, 1.125, 1.684); force (-2.479, -0.458, -2.137)
O2: at (0.975, 0.230, 1.336); force (-0.284, 0.185, -0.017)
C3: at (0.629, -1.107, 1.502); force (-0.045, -0.063, 0.008)
S4: at (-0.607, -1.734, 0.314); force (0.020, -0.008, -0.015)
S5: at (0.465, -1.743, -1.415); force (0.001, -0.005, 0.002)
C6: at (0.375, -0.009, -1.954); force (0.016, 0.013, 0.009)
C7: at (-1.060, 0.397, -2.129); force (-0.010, 0.012, 0.004)
O8: at (-1.576, 1.294, -1.508); force (-0.008, -0.021, -0.052)
H9: at (-0.386, 0.957, 2.717); force (-0.148, -0.066, -0.098)
H10: at (-1.094, 0.994, 0.881); force (3.056, 0.433, 2.440)
H11: at (0.334, 2.128, 1.588); force (-0.120, -0.024, -0.145)
H12: at (0.177, -1.293, 2.484); force (0.010, 0.007, -0.009)
H13: at (1.534, -1.694, 1.383); force (0.006, 0.002, 0.002)
H14: at (0.884, 0.638, -1.246); force (-0.010, -0.001, -0.006)
H15: at (0.884, 0.000, -2.921); force (-0.006, -0.002, 0.011)
H16: at (-1.636, -0.207, -2.850); force (-0.001, -0.002, 0.002)

## BrC[C@@H]1CO1

Br1: at (2.418, -0.137, 0.845); force (-0.052, 0.036, -0.006)
C2: at (0.614, 0.584, 0.855); force (0.209, 3.057, -1.926)
C3: at (-0.321, -0.404, 0.240); force (-0.028, 0.241, -0.182)
C4: at (-0.634, -0.336, -1.182); force (-0.028, -0.017, -0.017)
O5: at (-1.559, 0.155, -0.203); force (0.015, -0.051, 0.014)
H6: at (0.372, 0.785, 1.894); force (0.017, 0.172, -0.080)
H7: at (0.638, 1.694, 0.175); force (-0.172, -3.436, 2.136)
H8: at (-0.409, -1.356, 0.748); force (0.025, -0.002, 0.041)
H9: at (-0.162, 0.429, -1.785); force (0.015, -0.002, 0.012)
H10: at (-0.954, -1.229, -1.702); force (-0.001, 0.003, 0.008)

## C=C(CO/C=C/[SiH3])c1ccc([N+](=O)[O-])cc1

C1: at (-2.866, -1.019, 0.134); force (0.004, 0.035, 0.019)
C2: at (-1.631, -0.514, 0.039); force (-0.007, -0.012, -0.019)
C3: at (-1.293, 0.764, 0.744); force (-0.020, 0.002, 0.024)
O4: at (-0.130, 0.547, 1.530); force (0.000, 0.015, 0.007)
C5: at (0.356, 1.624, 2.187); force (0.012, -0.044, -0.010)
C6: at (-0.128, 2.874, 2.202); force (0.004, 0.021, 0.018)
Si7: at (0.728, 4.178, 3.186); force (0.008, 0.008, -0.016)
C8: at (-0.584, -1.142, -0.796); force (-0.009, -0.002, 0.004)
C9: at (0.419, -0.369, -1.390); force (-0.046, -0.091, 0.025)
C10: at (1.378, -0.949, -2.207); force (-4.694, -3.637, 2.852)
C11: at (1.335, -2.317, -2.412); force (-0.084, -0.064, 0.043)
N12: at (2.347, -2.939, -3.274); force (-0.051, 0.000, 0.044)
O13: at (2.291, -4.150, -3.429); force (0.011, -0.021, -0.012)
O14: at (3.181, -2.208, -3.786); force (0.004, 0.052, 0.009)
C15: at (0.373, -3.121, -1.821); force (-0.013, -0.018, 0.008)
C16: at (-0.580, -2.525, -1.010); force (0.022, 0.013, -0.022)
H17: at (-3.169, -1.890, -0.427); force (-0.005, -0.018, -0.006)
H18: at (-3.610, -0.548, 0.762); force (0.007, -0.006, -0.003)
H19: at (-1.099, 1.568, 0.028); force (0.005, 0.008, -0.008)
H20: at (-2.124, 1.075, 1.381); force (0.011, -0.005, -0.005)
H21: at (1.243, 1.341, 2.739); force (-0.005, 0.002, -0.002)
H22: at (-1.023, 3.110, 1.641); force (-0.009, 0.000, -0.007)
H23: at (-0.170, 4.755, 4.207); force (-0.005, 0.002, 0.006)
H24: at (1.893, 3.564, 3.854); force (-0.001, -0.001, 0.000)
H25: at (1.191, 5.285, 2.325); force (-0.005, -0.005, 0.004)
H26: at (0.454, 0.697, -1.222); force (0.013, 0.014, -0.003)
H27: at (2.058, -0.432, -2.622); force (4.857, 3.746, -2.960)
H28: at (0.387, -4.186, -1.991); force (-0.003, 0.002, 0.004)
H29: at (-1.317, -3.143, -0.520); force (0.001, 0.004, 0.004)

## C=C([SiH3])/C=C\CCl

C1: at (0.342, -1.595, 0.007); force (-0.009, -0.053, 0.010)
C2: at (0.004, -0.494, 0.697); force (0.032, 0.045, 0.027)
Si3: at (-1.254, -0.601, 2.072); force (-0.006, 0.006, 0.005)
C4: at (0.630, 0.813, 0.424); force (0.007, -0.032, 0.054)
C5: at (0.749, 1.408, -0.771); force (-0.150, -0.224, -0.013)
C6: at (0.224, 0.864, -2.051); force (-2.233, -2.719, 0.440)
Cl7: at (1.556, 0.179, -3.055); force (-0.114, 0.011, 0.079)
H8: at (-0.118, -2.553, 0.218); force (0.010, 0.011, 0.000)
H9: at (1.097, -1.570, -0.770); force (0.006, 0.001, -0.003)
H10: at (-1.646, -2.010, 2.254); force (0.000, 0.000, -0.001)
H11: at (-0.674, -0.072, 3.323); force (-0.001, 0.000, -0.002)
H12: at (-2.445, 0.209, 1.745); force (0.001, 0.000, 0.002)
H13: at (0.998, 1.354, 1.289); force (-0.001, -0.001, -0.010)
H14: at (1.247, 2.368, -0.826); force (-0.026, 0.012, -0.036)
H15: at (-0.224, 1.643, -2.661); force (-0.101, -0.130, 0.001)
H16: at (-0.626, -0.102, -1.862); force (2.585, 3.073, -0.555)

## C#C[C@@H]1O[C@@H]1C

C1: at (2.281, 0.683, -0.944); force (-0.033, -0.007, -0.005)
C2: at (1.117, 0.378, -1.022); force (0.028, -0.001, 0.005)
C3: at (-0.265, -0.016, -1.141); force (0.001, -0.005, -0.019)
O4: at (-1.248, 0.900, -0.640); force (0.014, 0.051, 0.054)
C5: at (-1.075, -0.341, 0.044); force (0.063, -0.260, 0.038)
C6: at (-0.523, -0.275, 1.432); force (1.003, -3.018, 0.954)
H7: at (3.303, 0.961, -0.876); force (0.006, 0.004, 0.003)
H8: at (-0.531, -0.472, -2.087); force (-0.001, 0.002, 0.016)
H9: at (-1.893, -1.035, -0.115); force (-0.006, 0.009, 0.004)
H10: at (0.315, 0.415, 1.477); force (0.093, -0.162, 0.051)
H11: at (-0.119, -1.459, 1.812); force (-1.226, 3.586, -1.159)
H12: at (-1.295, 0.063, 2.123); force (0.058, -0.197, 0.059)

## CSCOCOCc1ccc(Cl)cc1

C1: at (3.904, -1.310, 0.494); force (-0.017, -0.072, 0.015)
S2: at (2.442, -1.736, 1.458); force (-0.015, 0.307, -0.153)
C3: at (1.262, -0.652, 0.637); force (1.526, 3.288, -0.212)
O4: at (0.997, -1.001, -0.707); force (0.236, 0.354, 0.238)
C5: at (0.181, -2.134, -0.842); force (-0.074, -0.092, 0.054)
O6: at (-1.121, -1.941, -0.374); force (-0.003, 0.002, 0.003)
C7: at (-1.845, -0.939, -1.084); force (-0.025, 0.002, -0.018)
C8: at (-1.707, 0.424, -0.462); force (0.013, -0.003, 0.004)
C9: at (-2.251, 0.667, 0.799); force (0.008, -0.005, -0.027)
C10: at (-2.104, 1.904, 1.413); force (0.010, 0.026, 0.003)
C11: at (-1.411, 2.908, 0.749); force (0.006, -0.011, -0.030)
Cl12: at (-1.223, 4.455, 1.505); force (-0.001, 0.001, 0.003)
C13: at (-0.868, 2.694, -0.510); force (-0.010, -0.008, 0.018)
C14: at (-1.017, 1.446, -1.106); force (-0.009, 0.011, 0.003)
H15: at (4.725, -1.916, 0.865); force (0.017, -0.031, 0.004)
H16: at (3.740, -1.528, -0.558); force (-0.006, 0.004, -0.003)
H17: at (4.149, -0.259, 0.623); force (-0.040, 0.033, 0.019)
H18: at (1.773, 0.665, 0.603); force (-1.679, -4.083, 0.079)
H19: at (0.352, -0.672, 1.238); force (0.052, 0.260, -0.029)
H20: at (0.181, -2.354, -1.911); force (0.013, 0.018, 0.004)
H21: at (0.580, -2.971, -0.268); force (-0.009, 0.008, -0.011)
H22: at (-2.887, -1.258, -1.058); force (0.018, 0.003, 0.004)
H23: at (-1.518, -0.913, -2.128); force (-0.004, 0.004, 0.015)
H24: at (-2.786, -0.121, 1.310); force (-0.009, -0.017, 0.010)
H25: at (-2.521, 2.095, 2.390); force (-0.007, -0.005, 0.012)
H26: at (-0.331, 3.488, -1.008); force (0.002, 0.005, 0.000)
H27: at (-0.576, 1.264, -2.076); force (0.005, 0.002, 0.000)

## C=C[C@@H](O/C=C/C#N)C(N)=O

C1: at (-1.278, -1.128, 2.414); force (-0.569, -1.082, 4.032)
C2: at (-0.051, -0.827, 2.000); force (-0.030, -0.087, 0.377)
C3: at (0.302, -0.422, 0.601); force (-0.042, -0.006, -0.037)
O4: at (-0.881, -0.382, -0.188); force (-0.011, -0.002, 0.026)
C5: at (-0.713, -0.337, -1.522); force (-0.026, -0.001, -0.046)
C6: at (0.444, -0.228, -2.191); force (0.008, -0.001, 0.010)
C7: at (0.417, -0.199, -3.616); force (0.000, -0.002, 0.038)
N8: at (0.407, -0.172, -4.774); force (-0.003, 0.001, -0.041)
C9: at (1.028, 0.928, 0.643); force (-0.002, 0.022, 0.022)
N10: at (0.232, 2.010, 0.532); force (0.000, -0.029, 0.002)
O11: at (2.230, 0.966, 0.808); force (-0.005, -0.006, -0.008)
H12: at (-2.122, -1.111, 1.741); force (-0.147, -0.079, 0.226)
H13: at (-1.506, -1.492, 3.751); force (0.778, 1.250, -4.604)
H14: at (0.793, -0.849, 2.676); force (0.022, 0.006, -0.010)
H15: at (1.007, -1.138, 0.174); force (0.005, -0.008, 0.008)
H16: at (-1.661, -0.394, -2.038); force (0.014, 0.005, 0.010)
H17: at (1.409, -0.145, -1.713); force (0.001, 0.000, -0.002)
H18: at (0.647, 2.921, 0.592); force (0.002, 0.018, 0.001)
H19: at (-0.759, 1.913, 0.419); force (0.002, 0.002, -0.005)

## C[Si](C)(C)[C@@H]1CC[C@@H](c2cccs2)C1

C1: at (-1.109, 3.274, 0.816); force (-0.027, 0.016, -0.011)
Si2: at (-0.992, 2.112, -0.643); force (0.010, -0.039, -0.003)
C3: at (-2.483, 0.978, -0.652); force (0.020, -0.005, 0.003)
C4: at (-0.942, 3.095, -2.232); force (0.003, 0.033, -0.002)
C5: at (0.562, 1.068, -0.508); force (-0.070, -0.041, 0.019)
C6: at (0.786, 0.154, -1.744); force (-2.249, -1.488, 2.352)
C7: at (1.302, -1.164, -1.170); force (-0.104, -0.004, 0.018)
C8: at (0.494, -1.309, 0.122); force (0.058, 0.007, -0.012)
C9: at (0.939, -2.391, 1.050); force (0.010, -0.006, 0.017)
C10: at (0.173, -3.347, 1.658); force (0.025, -0.021, 0.024)
C11: at (0.918, -4.208, 2.514); force (-0.022, 0.017, -0.027)
C12: at (2.243, -3.888, 2.542); force (0.025, -0.024, 0.027)
S13: at (2.589, -2.549, 1.531); force (-0.006, 0.005, -0.003)
C14: at (0.556, 0.109, 0.715); force (0.002, 0.011, 0.002)
H15: at (-1.137, 2.727, 1.759); force (0.006, -0.004, 0.009)
H16: at (-0.257, 3.953, 0.848); force (0.005, 0.002, 0.001)
H17: at (-2.016, 3.879, 0.758); force (0.013, -0.003, 0.007)
H18: at (-2.543, 0.396, 0.269); force (-0.003, -0.002, -0.001)
H19: at (-2.452, 0.277, -1.488); force (-0.002, 0.002, 0.000)
H20: at (-3.406, 1.553, -0.740); force (-0.015, 0.013, 0.004)
H21: at (-0.070, 3.752, -2.259); force (-0.016, -0.011, 0.001)
H22: at (-0.892, 2.441, -3.104); force (0.001, -0.004, 0.000)
H23: at (-1.830, 3.721, -2.337); force (0.010, -0.012, -0.002)
H24: at (1.411, 1.749, -0.417); force (0.029, 0.018, -0.004)
H25: at (-0.154, -0.035, -2.271); force (-0.052, -0.036, 0.050)
H26: at (1.414, 0.564, -2.407); force (2.379, 1.552, -2.459)
H27: at (1.179, -2.014, -1.841); force (0.005, 0.005, 0.009)
H28: at (2.363, -1.080, -0.923); force (0.026, 0.007, 0.004)
H29: at (-0.543, -1.528, -0.149); force (-0.024, -0.005, -0.008)
H30: at (-0.891, -3.428, 1.493); force (-0.019, 0.000, -0.004)
H31: at (0.489, -5.023, 3.077); force (0.005, 0.001, -0.001)
H32: at (3.034, -4.370, 3.092); force (-0.020, 0.014, -0.012)
H33: at (1.478, 0.213, 1.289); force (-0.004, -0.003, 0.002)
H34: at (-0.268, 0.279, 1.411); force (-0.001, 0.001, 0.002)